## Bond lengths and angles (computed, isolated molecules, atoms numbered as in the SMILES, hydrogens last)

### Cc1ccc([C@@H](C=O)/C=C/c2ccco2)cc1

bond     length (Å)
C1-C2    1.502
C2:C3    1.393
C3:C4    1.391
C4:C5    1.392
C5-C6    1.510
C6-C7    1.519
C7=O8    1.205
C6-C9    1.501
C9=C10   1.338
C10-C11  1.443
C11:C12  1.363
C12:C13  1.429
C13:C14  1.355
C14:O15  1.359
C5:C16   1.395
C16:C17  1.389
C17:C2   1.395
O15:C11  1.363

angle       value (degrees)
C1-C2-C3    121.0
C1-C2-C17   120.9
C3-C2-C17   118.2
C2-C3-C4    121.0
C3-C4-C5    120.7
C4-C5-C6    121.3
C4-C5-C16   118.6
C6-C5-C16   120.2
C5-C6-C7    109.0
C5-C6-C9    114.9
C7-C6-C9    111.8
C6-C7-O8    124.9
C6-C9-C10   124.5
C9-C10-C11  124.4

### Cc1ccc([C@@H](C=O)/C=C\c2ccco2)cc1

bond     length (Å)
C1-C2    1.502
C2:C3    1.392
C3:C4    1.392
C4:C5    1.391
C5-C6    1.520
C6-C7    1.515
C7=O8    1.206
C6-C9    1.500
C9=C10   1.341
C10-C11  1.444
C11:C12  1.365
C12:C13  1.427
C13:C14  1.355
C14:O15  1.360
C5:C16   1.396
C16:C17  1.388
C17:C2   1.396
O15:C11  1.367

angle       value (degrees)
C1-C2-C3    121.2
C1-C2-C17   120.7
C3-C2-C17   118.1
C2-C3-C4    121.1
C3-C4-C5    120.5
C4-C5-C6    121.1
C4-C5-C16   118.7
C6-C5-C16   120.2
C5-C6-C7    107.4
C5-C6-C9    112.0
C7-C6-C9    111.7
C6-C7-O8    125.1
C6-C9-C10   127.2
C9-C10-C11  129.6